**Proton affinities, calculated (isolated molecules, 298.15 K, ±2 kJ/mol)**

**C=CCCOC(=O)CC(C)=O**

{"ion_formed": "C=CCCOC(=[OH+])CC(C)=O", "atom": "O", "proton_affinity_kj_per_mol": 893.3}

**C=CCCOC(=O)CC1CO1**

{"ion_formed": "C=CCCOC(=[OH+])CC1CO1", "atom": "O", "proton_affinity_kj_per_mol": 874.3}